## Calculated acidities (gas phase, 298.15 K, from a machine-learned potential, ±0.03 eV)

### O=Cc1cccc(C(=O)NCBr)c1

ion formed: atom, deprotonation enthalpy (eV)
- O=Cc1cccc(C(=O)[N-]CBr)c1: N, 14.445

### O=Cc1cccc(C(=O)NCC(F)(F)F)c1

- O=Cc1cccc(C(=O)[N-]CC(F)(F)F)c1: N, 14.521

### O=Cc1cccc(C(=O)NCC2CC2)c1

- O=Cc1cccc(C(=O)[N-]CC2CC2)c1: N, 14.935

### O=Cc1cccc(C(=O)NCCO)c1

- O=Cc1cccc(C(=O)[N-]CCO)c1: N, 14.659